Conformers of O=C(CBr)[C@H](O)Br (calculated, gas phase, atoms numbered as in the SMILES, hydrogens last, ±0.4 kJ/mol)

conformer	shape	energy above the lowest (kJ/mol)
1	O1-C2-C3-Br4 -108°; O1-C2-C5-O6 15°; C2-C5-O6-H11 -23°; hydrogen bond O6-H···O1 2.08 Å	0.0
2	O1-C2-C3-Br4 11°; O1-C2-C5-O6 17°; C2-C5-O6-H11 -25°; hydrogen bond O6-H···O1 2.08 Å	7.8
3	O1-C2-C3-Br4 -125°; O1-C2-C5-O6 -159°; C2-C5-O6-H11 -66°	20.4
4	O1-C2-C3-Br4 -9°; O1-C2-C5-O6 -143°; C2-C5-O6-H11 177°	20.6
5	O1-C2-C3-Br4 104°; O1-C2-C5-O6 -124°; C2-C5-O6-H11 -40°	21.9